# Calculated conformers (gas phase, atoms numbered as in the SMILES, hydrogens last, ±0.1 kcal/mol)

## N[C@H]1NC[C@H]2CCCC[C@@]23COCC[C@@H]3[C@H]1C(F)(F)F

conformer: shape | relative energy (kcal/mol)
- 1: H21-N1-C2-N3 52°; C15-C16-C17-F18 62°; C4 on C5 equatorial; C11 on C10 axial; C15 on C10 equatorial; C9 on C10 axial; C5 on C10 equatorial; C16 on C15 equatorial | 0.00
- 2: H21-N1-C2-N3 -66°; C15-C16-C17-F18 58°; C4 on C5 equatorial; C11 on C10 axial; C15 on C10 equatorial; C9 on C10 axial; C5 on C10 equatorial; C16 on C15 equatorial | 2.58
- 3: H21-N1-C2-N3 -61°; C15-C16-C17-F18 180°; C4 on C5 equatorial; C11 on C10 axial; C15 on C10 equatorial; C9 on C10 axial; C5 on C10 equatorial; C16 on C15 equatorial | 3.07
- 4: H21-N1-C2-N3 67°; C15-C16-C17-F18 58°; C4 on C5 equatorial; C11 on C10 axial; C15 on C10 equatorial; C9 on C10 axial; C5 on C10 equatorial; C16 on C15 equatorial | 5.18

## N[C@H]1NCC[C@H]2SCCC[C@H]12

- 1: H12-N1-C2-N3 -69°; N1 on C2 equatorial; S7 on C6 equatorial; C10 on C11 equatorial; C5 on C6 equatorial; C2 on C11 equatorial | 0.00
- 2: H12-N1-C2-N3 171°; N1 on C2 equatorial; S7 on C6 equatorial; C10 on C11 equatorial; C5 on C6 equatorial; C2 on C11 equatorial | 0.03
- 3: H12-N1-C2-N3 -70° | 4.57
- 4: H12-N1-C2-N3 -66° | 4.78